## Computed isomers of C6H12O2S (gas phase, 298.15 K, ±0.018 eV)

| isomer | ΔH relative to the lowest isomer listed (eV) |
| --- | --- |
| C=CCCOCOCS | 1.884 |
| CS[C@H](O)/C=C\CCO | 1.323 |
| C=C(C)[C@](O)(CS)OC | 1.100 |
| COCSCCC(C)=O | 1.013 |
| COC(=O)CC(C)(C)S | 0.018 |
| CC(=O)OC[C@H](C)CS | 0.000 |